Electron affinities of radicals (calculated, gas phase, 298.15 K, ±1.9 kJ/mol):

radical: anion, electron affinity (kJ/mol)
CC(C[O])C1CO1: CC(C[O-])C1CO1, 199.0
CC([CH]C(=O)O)CO: CC([CH-]C(=O)O)CO, 188.0
CC(CO)CC([O])=O: CC(CO)CC(=O)[O-], 369.2
CC(C[O])CC=O: CC(C[O-])CC=O, 215.2
CC([CH]C=O)CO: CC([CH-]C=O)CO, 223.9
CC(CO)C[CH]C(=O)O: CC(CO)C[CH-]C(=O)O, 210.5
CC(CO)CCC([O])=O: CC(CO)CCC(=O)[O-], 375.2
CC(C[O])CCc1ccccc1: CC(C[O-])CCc1ccccc1, 203.0
CC(C[O])N(C)C: CC(C[O-])N(C)C, 177.0
CC(C[O])OC(F)(F)F: CC(C[O-])OC(F)(F)F, 231.9
CC(C[O])Oc1ccccc1: CC(C[O-])Oc1ccccc1, 215.4